## Geometry, computed (gas phase, Å, at the energy minimum)

31
C12H15BrO3
C -0.1981 0.9665 -4.6213
H 0.2962 -2.9809 -2.1643
H 0.5256 -2.9777 0.2256
H -1.2036 -2.2314 1.6561
H 1.0886 2.8820 3.4887
O 0.6389 -1.3256 1.4591
C -0.7614 -1.2294 1.6328
C 0.6589 -1.2170 -0.9854
H 2.0762 -2.1363 0.3323
C -0.9991 -0.5234 2.9447
C 0.4076 0.8614 -2.1762
H 0.4245 1.9433 -2.1750
H -1.2146 -0.6661 0.8133
C 0.6873 0.1746 -1.0024
C 0.0981 0.2007 -3.3674
Br -0.3525 -2.1813 -4.8779
H -0.0891 2.0342 -4.4460
O -0.5287 1.6005 1.9039
H -0.4929 -1.0366 3.7592
O -0.1688 1.3493 4.1037
C 0.3400 -1.9000 -2.1543
C 0.2325 2.7234 4.1388
H -1.2134 0.7732 -4.9675
C -0.5390 0.9110 2.8917
C 0.9983 -1.9891 0.2673
H 0.4753 0.6745 -5.4265
H 0.8989 0.7170 -0.0915
H -2.0673 -0.5124 3.1706
C 0.0733 -1.1922 -3.3184
H 0.4921 2.9243 5.1715
H -0.5839 3.3635 3.8147

Structure: COC(=O)CCOCc1ccc(C)c(Br)c1

26
C7H11BN2O5
H 0.8818 0.8831 4.4865
N 1.4500 -1.1755 0.1655
C -2.9874 1.9708 -2.7704
C 0.9404 0.4968 1.6145
C -0.5033 -0.6816 -2.2475
C 1.0168 0.0740 0.2761
O 1.2185 0.0573 4.8340
O -2.6581 -0.1638 -1.2972
C 1.3683 -0.5959 2.3521
H -0.4822 -1.0893 -3.2597
B 1.5282 -0.8552 3.8728
H -3.8808 1.3892 -2.9818
O -1.8187 1.1567 -2.9059
C 0.7270 0.1884 -2.0535
H 0.6177 1.4594 1.9689
H 2.0704 -2.1660 5.1968
N 1.6578 -1.5541 1.4396
H 1.6303 -0.4124 -2.1433
H -2.8708 2.7716 -3.4914
O 0.7027 0.8423 -0.7837
C -1.7769 0.1017 -2.0721
H 1.9837 -2.4827 1.6338
H -3.0526 2.3680 -1.7610
O 2.0041 -2.0751 4.2441
H 0.7433 0.9950 -2.7798
H -0.5101 -1.5028 -1.5374

Structure: COC(=O)CCOc1cc(B(O)O)[nH]n1